Geometry and vibrations, computed (gas phase, Å, at the energy minimum):

**O=C(N[C@]12NCN[C@@H]1CC[C@H]1SCC[C@H]12)n1cnc2ccccc21, C17H21N5OS**

Harmonic vibrations (cm^-1): 18, 32, 56, 80, 86, 91, 122, 129, 166, 199, 205, 218, 230, 260, 280, 297, 314, 331, 368, 384, 427, 440, 458, 502, 510, 517, 559, 580, 583, 595, 606, 627, 647, 658, 692, 727, 753, 762, 770, 778, 782, 810, 832, 856, 861, 869, 894, 898, 906, 911, 918, 934, 953, 972, 987, 992, 999, 1009, 1036, 1038, 1046, 1082, 1092, 1097, 1116, 1135, 1137, 1151, 1153, 1173, 1184, 1192, 1206, 1213, 1225, 1228, 1238, 1240, 1250, 1273, 1296, 1308, 1320, 1333, 1335, 1337, 1342, 1356, 1374, 1381, 1386, 1395, 1411, 1414, 1448, 1458, 1485, 1486, 1496, 1503, 1507, 1512, 1519, 1555, 1558, 1632, 1660, 1756, 2991, 3011, 3043, 3046, 3048, 3057, 3067, 3068, 3074, 3089, 3100, 3116, 3130, 3189, 3202, 3214, 3221, 3270, 3545, 3555, 3557
Zero-point energy: 236.0 kcal/mol
Entropy at 298.15 K (vibrations below 60 cm^-1 counted as 60): 596.2 J/(mol K)
Rotational constants (GHz): 0.391, 0.144, 0.139

45
O=C(N[C@]12NCN[C@@H]1CC[C@H]1SCC[C@H]12)n1cnc2ccccc21
N 2.61 -0.03 0.83
H 0.89 -1.97 -0.26
C -0.45 1.14 -5.34
C -0.82 -0.20 3.58
H -1.26 3.80 -1.78
H 0.30 -2.03 -4.40
C -0.86 -0.16 2.06
C -0.11 -2.59 1.57
H -2.94 -0.02 3.97
C 1.11 -2.09 0.80
C -0.61 1.69 -4.07
H -0.48 -3.53 1.15
H 0.84 0.18 -0.71
H -0.66 0.79 4.01
H -1.72 -1.52 0.61
N -0.98 2.98 -3.72
S -2.56 -2.09 2.78
C -2.16 -0.78 4.00
H 3.22 1.55 2.15
C 0.42 0.28 1.36
H 0.02 -0.65 -6.41
H 0.18 -2.81 2.60
N 0.11 0.48 -0.08
H 1.92 -2.81 0.88
H -0.00 -1.09 -2.15
N -0.68 1.75 -1.86
H -0.61 1.76 -6.22
O -1.11 2.37 0.29
H 0.66 2.27 1.74
C -0.11 -0.19 -5.44
C -0.10 -0.46 -3.02
C -0.59 1.57 -0.46
C 0.06 -0.98 -4.29
C -0.42 0.89 -2.93
H 3.51 -0.43 1.05
H -0.01 -0.84 3.94
C 2.49 1.34 1.37
H 2.63 2.07 0.57
C 1.52 -0.78 1.43
H -2.14 -1.23 4.99
H -1.66 0.52 1.78
C -1.26 -1.58 1.60
N 1.13 1.40 1.94
H 1.69 -0.95 2.50
C -1.01 2.97 -2.42

**O=C(N[C@]12OCCC[C@H]1CSCS2)c1cnccc1/C=N\O, C14H17N3O3S2**

Harmonic vibrations (cm^-1): 16, 23, 32, 47, 71, 108, 118, 133, 160, 168, 184, 204, 228, 241, 268, 298, 308, 327, 344, 351, 368, 384, 411, 436, 456, 468, 487, 506, 548, 558, 595, 614, 635, 656, 690, 703, 711, 742, 772, 779, 793, 801, 842, 856, 870, 875, 897, 905, 934, 936, 946, 961, 965, 996, 1008, 1048, 1069, 1083, 1091, 1122, 1126, 1158, 1170, 1177, 1203, 1214, 1228, 1233, 1243, 1259, 1262, 1293, 1308, 1320, 1330, 1343, 1346, 1382, 1385, 1389, 1400, 1418, 1432, 1437, 1461, 1486, 1496, 1503, 1512, 1526, 1594, 1631, 1688, 1746, 3030, 3041, 3045, 3049, 3054, 3072, 3088, 3100, 3107, 3123, 3129, 3162, 3181, 3217, 3248, 3593, 3838
Zero-point energy: 192.9 kcal/mol
Entropy at 298.15 K (vibrations below 60 cm^-1 counted as 60): 607.1 J/(mol K)
Rotational constants (GHz): 0.429, 0.151, 0.127

39
O=C(N[C@]12OCCC[C@H]1CSCS2)c1cnccc1/C=N\O
H 0.93 5.26 1.40
H -2.04 2.04 -0.71
S -2.07 -2.19 0.57
H 1.64 -4.75 0.10
S -2.42 -2.44 -2.43
H -4.03 -2.13 -0.73
O 1.38 0.65 -0.76
C 0.10 -1.97 -1.24
C -3.03 -1.74 -0.90
C 2.15 2.80 1.12
C 0.45 -3.46 -1.16
C 0.79 3.21 0.74
H 2.90 4.29 3.60
C -0.98 4.83 0.52
C 0.31 4.51 0.93
C -0.43 -1.47 0.11
N 2.88 3.20 2.10
N -0.61 -0.04 0.14
C 0.33 0.89 -0.20
H -3.09 -0.66 -0.98
C -0.81 -1.62 -2.42
H 2.63 2.03 0.52
H -0.45 -4.05 -1.03
C -0.08 2.30 0.13
H 0.90 -3.76 -2.11
O 0.45 -1.79 1.16
H -0.32 -1.94 -3.35
H 1.02 -1.41 -1.39
H -0.96 -0.55 -2.48
H -0.07 -3.75 1.54
O 2.25 4.16 2.90
H 2.36 -3.17 -0.20
H -1.31 0.27 0.80
C 0.81 -3.17 1.27
N -1.82 3.97 -0.05
H 1.52 -3.19 2.10
C 1.42 -3.69 -0.01
C -1.36 2.73 -0.23
H -1.35 5.83 0.66

**O=C(N[C@]12OCCC[C@@H]1CSCS2)c1cnccc1/C=N/O, C14H17N3O3S2**

Harmonic vibrations (cm^-1): 14, 21, 48, 64, 85, 100, 116, 126, 152, 162, 183, 203, 233, 247, 272, 285, 298, 313, 326, 338, 359, 370, 401, 423, 433, 453, 468, 485, 526, 533, 567, 583, 640, 657, 687, 700, 744, 746, 752, 786, 798, 807, 843, 865, 872, 878, 895, 917, 932, 959, 962, 969, 1000, 1009, 1010, 1028, 1074, 1080, 1093, 1113, 1140, 1143, 1159, 1185, 1196, 1206, 1225, 1237, 1243, 1256, 1262, 1291, 1298, 1307, 1324, 1331, 1351, 1378, 1392, 1394, 1409, 1430, 1436, 1446, 1476, 1486, 1503, 1515, 1521, 1540, 1594, 1631, 1673, 1737, 3011, 3041, 3042, 3052, 3054, 3066, 3092, 3124, 3128, 3130, 3134, 3154, 3180, 3183, 3219, 3581, 3836
Zero-point energy: 192.6 kcal/mol
Entropy at 298.15 K (vibrations below 60 cm^-1 counted as 60): 609.9 J/(mol K)
Rotational constants (GHz): 0.338, 0.171, 0.146

39
O=C(N[C@]12OCCC[C@@H]1CSCS2)c1cnccc1/C=N/O
H -0.73 4.55 0.29
H -0.08 -0.23 1.82
H 1.42 -4.74 -3.59
H -2.94 -4.89 1.21
C -2.40 -4.00 0.91
H 2.44 2.24 -1.68
C -0.04 2.93 -0.97
O -0.39 -0.04 -1.30
H -2.23 -0.90 1.82
O -0.51 2.35 1.81
C 0.50 1.62 1.16
C -2.00 -1.80 1.26
H 2.59 -0.39 1.26
N -2.67 -2.89 1.61
S 3.68 1.43 0.12
C -1.51 -4.06 -0.14
C 2.15 1.65 -0.81
C -0.82 -2.90 -0.52
H -0.48 2.12 -1.55
C -0.45 -0.42 -0.15
S 1.77 1.51 2.48
C -1.12 3.63 -0.16
H 0.66 -2.02 -1.92
N 0.38 -4.03 -2.22
H -1.97 3.90 -0.79
H -2.32 3.19 1.60
H 1.78 0.69 -1.18
O 1.34 -3.86 -3.21
C -1.08 -1.74 0.21
C 3.00 0.57 1.55
H 3.83 0.40 2.24
C 1.06 2.39 -0.05
H 0.42 3.63 -1.67
N 0.03 0.25 0.94
H -1.33 -4.98 -0.67
H -2.05 1.81 0.53
C 0.15 -2.92 -1.62
H 1.52 3.26 0.42
C -1.59 2.71 0.95

**O=C(N[C@]12SCC[C@H]1CO[C@H]2C(=O)O)c1cnc2nnoc2c1, C13H12N4O5S**

Harmonic vibrations (cm^-1): 24, 27, 53, 63, 74, 95, 121, 134, 147, 167, 191, 233, 256, 266, 288, 301, 329, 367, 374, 400, 422, 452, 475, 500, 509, 526, 539, 579, 594, 621, 643, 645, 657, 690, 702, 718, 736, 757, 772, 796, 802, 848, 861, 894, 933, 949, 957, 965, 967, 983, 996, 1022, 1054, 1055, 1067, 1101, 1116, 1139, 1159, 1197, 1202, 1209, 1251, 1272, 1272, 1285, 1305, 1311, 1318, 1328, 1342, 1350, 1353, 1375, 1394, 1412, 1417, 1484, 1492, 1494, 1516, 1518, 1543, 1621, 1645, 1720, 1839, 3046, 3047, 3062, 3072, 3094, 3112, 3131, 3140, 3181, 3227, 3620, 3710
Zero-point energy: 161.6 kcal/mol
Entropy at 298.15 K (vibrations below 60 cm^-1 counted as 60): 591.0 J/(mol K)
Rotational constants (GHz): 0.537, 0.120, 0.117

35
O=C(N[C@]12SCC[C@H]1CO[C@H]2C(=O)O)c1cnc2nnoc2c1
C -1.42 -1.43 1.06
O 1.74 5.64 -0.63
C 2.09 -2.57 0.56
H -0.33 1.46 -2.58
N 0.37 3.36 -2.89
C 0.42 2.27 -0.72
C 1.00 -1.71 1.15
C -2.32 -2.57 0.58
C -0.15 -1.39 0.16
H -1.48 -2.29 3.08
C 0.13 2.31 -2.10
S -0.33 -2.67 -1.12
O 2.72 -2.21 -0.40
H 0.41 -0.18 -1.46
H -1.94 -0.48 0.99
H -0.64 -0.72 2.95
O -0.05 1.18 1.33
H -2.50 -3.66 -1.31
H -2.59 -1.89 -1.46
N 1.75 6.35 -1.95
C -0.85 -1.66 2.45
C 0.12 1.07 0.13
H 1.65 -3.81 1.89
O 0.38 -2.37 2.23
C -2.13 -2.71 -0.91
C 0.96 3.37 -0.08
H -2.01 -3.50 1.06
N 0.05 -0.12 -0.53
N 1.27 5.61 -2.81
C 0.91 4.39 -2.25
O 2.31 -3.73 1.18
H 1.44 -0.77 1.48
H 1.16 3.36 0.98
H -3.36 -2.38 0.85
C 1.22 4.46 -0.90

**O=C(N[C@]12SCO[C@@H]1c1ccnnc12)c1ncncn1, C11H8N6O2S**

Harmonic vibrations (cm^-1): 28, 31, 62, 66, 94, 122, 142, 152, 186, 228, 239, 307, 330, 348, 351, 376, 436, 451, 491, 517, 528, 585, 603, 626, 680, 697, 699, 718, 725, 740, 794, 858, 860, 893, 898, 926, 941, 969, 980, 984, 997, 1010, 1037, 1045, 1061, 1090, 1120, 1154, 1172, 1186, 1196, 1210, 1224, 1262, 1278, 1282, 1319, 1328, 1378, 1424, 1436, 1443, 1454, 1504, 1513, 1588, 1598, 1611, 1657, 1779, 3018, 3075, 3165, 3189, 3196, 3199, 3215, 3564
Zero-point energy: 122.4 kcal/mol
Entropy at 298.15 K (vibrations below 60 cm^-1 counted as 60): 533.8 J/(mol K)
Rotational constants (GHz): 0.500, 0.229, 0.196

28
O=C(N[C@]12SCO[C@@H]1c1ccnnc12)c1ncncn1
O -0.29 1.96 1.51
H -1.00 0.91 -3.98
N -3.37 -1.41 3.38
N -0.31 0.28 -0.02
N 3.92 0.75 0.37
C 3.19 -1.01 -1.17
N -2.14 -1.06 1.39
N 2.77 1.46 0.22
C 4.09 -0.41 -0.25
C -0.68 0.88 1.14
C -3.00 -1.74 2.14
C 2.06 -0.28 -1.33
H -0.86 -0.51 -0.34
H 1.24 0.72 -2.96
H 5.03 -0.89 -0.03
H -2.19 0.37 -2.75
N -1.94 0.47 3.18
C -1.16 0.63 -2.94
C 1.91 0.91 -0.59
O -0.35 -0.51 -2.59
H -3.07 0.01 4.84
S -0.67 2.16 -1.90
C 0.83 0.10 -2.15
H 3.43 -1.94 -1.67
C -1.65 0.04 1.96
H -3.43 -2.64 1.71
C -2.80 -0.30 3.84
C 0.43 1.04 -1.00

**O=C(N[C@H]1[C@H]2OCC[C@H]2N[C@H]1CO)[C@H]1CCCS1, C12H20N2O3S**

Harmonic vibrations (cm^-1): 26, 38, 49, 66, 95, 114, 121, 180, 191, 213, 232, 255, 262, 293, 329, 343, 399, 427, 460, 497, 509, 554, 579, 636, 655, 658, 669, 690, 700, 750, 783, 808, 839, 865, 870, 885, 904, 913, 924, 940, 949, 986, 990, 1011, 1024, 1034, 1046, 1060, 1070, 1100, 1119, 1122, 1128, 1132, 1161, 1186, 1192, 1224, 1231, 1240, 1251, 1252, 1277, 1290, 1297, 1299, 1306, 1319, 1321, 1338, 1347, 1355, 1366, 1370, 1385, 1396, 1410, 1417, 1448, 1476, 1484, 1488, 1489, 1506, 1509, 1522, 1555, 1702, 2950, 3008, 3016, 3027, 3038, 3051, 3065, 3066, 3072, 3084, 3091, 3100, 3103, 3120, 3122, 3130, 3131, 3532, 3549, 3656
Zero-point energy: 205.6 kcal/mol
Entropy at 298.15 K (vibrations below 60 cm^-1 counted as 60): 544.1 J/(mol K)
Rotational constants (GHz): 0.535, 0.299, 0.226

38
O=C(N[C@H]1[C@H]2OCC[C@H]2N[C@H]1CO)[C@H]1CCCS1
S -2.78 -1.09 0.89
H -0.12 -1.12 2.46
H -2.36 0.24 2.87
C 1.04 2.16 -2.06
H -2.53 -2.77 3.35
N -0.19 -0.63 -0.58
H -1.59 -3.19 0.79
H 3.51 0.28 0.49
H -1.66 -1.59 4.33
H -2.10 2.97 -1.37
H 0.42 4.00 -1.07
H 0.93 -1.12 -2.24
H 0.16 0.72 -3.48
C -0.20 -1.85 -0.03
H -0.23 3.77 -2.71
H -0.99 2.22 -0.20
C 0.16 0.95 -2.42
C -1.95 -1.85 3.31
O 0.66 -2.70 -0.24
C 0.75 -0.25 -1.61
H 2.44 -2.20 -0.25
C -1.14 2.48 -1.25
H -3.83 -0.75 3.02
H 2.55 2.28 -0.65
H -1.02 -0.06 -0.47
H -0.13 -2.88 2.66
O 3.20 -1.61 -0.13
H 2.81 0.21 -1.90
H 1.74 2.40 -2.87
C -2.79 -0.75 2.68
H 1.93 -0.36 0.95
N 1.73 1.72 -0.85
C -1.29 -2.16 0.97
O -1.17 1.29 -2.05
C -0.75 -2.02 2.40
C 2.08 0.32 -1.09
C 0.04 3.27 -1.78
C 2.68 -0.33 0.14